**Calculated acidities (isolated molecules, 298.15 K, from a machine-learned potential, ±1.9 kJ/mol)**

C=CC=CC=CCC#N

| ion formed | atom | deprotonation enthalpy (kJ/mol) |
| --- | --- | --- |
| C=CC=CC=C[CH-]C#N | C | 1429 |

CCc1cc(N)[nH]n1

| ion formed | atom | deprotonation enthalpy (kJ/mol) |
| --- | --- | --- |
| CCc1cc(N)[n-]n1 | N | 1479 |
| CCc1cc([NH-])[nH]n1 | N | 1510 |

CCC1CCCCN1

| ion formed | atom | deprotonation enthalpy (kJ/mol) |
| --- | --- | --- |
| CCC1CCCC[N-]1 | N | 1623 |

C=CCOC(S)C=C

| ion formed | atom | deprotonation enthalpy (kJ/mol) |
| --- | --- | --- |
| C=CCOC([S-])C=C | S | 1443 |

COCC(C)S(C)(=O)=O

| ion formed | atom | deprotonation enthalpy (kJ/mol) |
| --- | --- | --- |
| COC[C-](C)S(C)(=O)=O | C | 1525 |
| [CH2-]S(=O)(=O)C(C)COC | C | 1530 |

NC(=O)C=CC=O

| ion formed | atom | deprotonation enthalpy (kJ/mol) |
| --- | --- | --- |
| [NH-]C(=O)C=CC=O | N | 1447 |

O=C(O)NOC(F)(F)F

| ion formed | atom | deprotonation enthalpy (kJ/mol) |
| --- | --- | --- |
| O=C([O-])NOC(F)(F)F | O | 1369 |
| O=C(O)[N-]OC(F)(F)F | N | 1391 |

CC(=O)OCN=CCF

| ion formed | atom | deprotonation enthalpy (kJ/mol) |
| --- | --- | --- |
| [CH2-]C(=O)OCN=CCF | C | 1528 |

C=NC(=O)CC#N

| ion formed | atom | deprotonation enthalpy (kJ/mol) |
| --- | --- | --- |
| C=NC(=O)[CH-]C#N | C | 1394 |

CSC(C)C[N+](=O)[O-]

| ion formed | atom | deprotonation enthalpy (kJ/mol) |
| --- | --- | --- |
| CSC(C)[CH-][N+](=O)[O-] | C | 1457 |